Computed bond dissociation enthalpies (isolated molecules, 298.15 K, ±0.6 kcal/mol)

c1cc(CC2CCC2)cc(C2CCC2)c1

bond: radicals formed | bond dissociation enthalpy (kcal/mol)
C-H: [c]1ccc(C2CCC2)cc1CC1CCC1 + hydrogen atom ([H]) | 112.0
C-H: [c]1ccc(CC2CCC2)cc1C1CCC1 + hydrogen atom ([H]) | 111.6
C-H: [c]1cc(CC2CCC2)cc(C2CCC2)c1 + hydrogen atom ([H]) | 111.5
C-H: [c]1c(CC2CCC2)cccc1C1CCC1 + hydrogen atom ([H]) | 111.0
C-C: [c]1cccc(CC2CCC2)c1 + [CH]1CCC1 | 103.0
C-C: [c]1cccc(C2CCC2)c1 + [CH2]C1CCC1 | 101.5
C-H: [CH]1CCC1Cc1cccc(C2CCC2)c1 + hydrogen atom ([H]) | 99.6
C-H: [CH]1CCC1c1cccc(CC2CCC2)c1 + hydrogen atom ([H]) | 99.5
C-H: [CH]1CC(c2cccc(CC3CCC3)c2)C1 + hydrogen atom ([H]) | 99.3
C-H: [CH]1CC(Cc2cccc(C3CCC3)c2)C1 + hydrogen atom ([H]) | 99.3
C-H: c1cc(C[C]2CCC2)cc(C2CCC2)c1 + hydrogen atom ([H]) | 98.1
C-H: [CH](c1cccc(C2CCC2)c1)C1CCC1 + hydrogen atom ([H]) | 87.3
C-H: c1cc(CC2CCC2)cc([C]2CCC2)c1 + hydrogen atom ([H]) | 85.4
C-C: [CH2]c1cccc(C2CCC2)c1 + [CH]1CCC1 | 78.1

c1cc(CC2CO2)cc(-c2ccncc2)c1

C-C: [c]1cccc(CC2CO2)c1 + [c]1ccncc1 | 118.0
C-H: [c]1c(CC2CO2)cccc1-c1ccncc1 + hydrogen atom ([H]) | 113.1
C-H: [c]1cnccc1-c1cccc(CC2CO2)c1 + hydrogen atom ([H]) | 112.9
C-H: [c]1ccc(-c2ccncc2)cc1CC1CO1 + hydrogen atom ([H]) | 112.8
C-H: [c]1ccc(CC2CO2)cc1-c1ccncc1 + hydrogen atom ([H]) | 112.8
C-H: [c]1cc(CC2CO2)cc(-c2ccncc2)c1 + hydrogen atom ([H]) | 112.7
C-H: [c]1cc(-c2cccc(CC3CO3)c2)ccn1 + hydrogen atom ([H]) | 107.3
C-H: [CH]1OC1Cc1cccc(-c2ccncc2)c1 + hydrogen atom ([H]) | 103.8
C-H: c1cc(C[C]2CO2)cc(-c2ccncc2)c1 + hydrogen atom ([H]) | 102.0
C-C: [c]1cccc(-c2ccncc2)c1 + [CH2]C1CO1 | 101.3
C-H: [CH](c1cccc(-c2ccncc2)c1)C1CO1 + hydrogen atom ([H]) | 88.0
C-C: [CH2]c1cccc(-c2ccncc2)c1 + [CH]1CO1 | 84.7

c1ccc(-c2cccc(CC3CO3)c2)cc1

C-C: phenyl radical ([c]1ccccc1) + [c]1cccc(CC2CO2)c1 | 118.1
C-H: [c]1ccc(-c2cccc(CC3CO3)c2)cc1 + hydrogen atom ([H]) | 112.9
C-H: [c]1ccccc1-c1cccc(CC2CO2)c1 + hydrogen atom ([H]) | 112.9
C-H: [c]1c(CC2CO2)cccc1-c1ccccc1 + hydrogen atom ([H]) | 112.9
C-H: [c]1ccc(-c2ccccc2)cc1CC1CO1 + hydrogen atom ([H]) | 112.8
C-H: [c]1ccc(CC2CO2)cc1-c1ccccc1 + hydrogen atom ([H]) | 112.7
C-H: [c]1cccc(-c2cccc(CC3CO3)c2)c1 + hydrogen atom ([H]) | 112.6
C-H: [c]1cc(CC2CO2)cc(-c2ccccc2)c1 + hydrogen atom ([H]) | 112.5
C-H: [CH]1OC1Cc1cccc(-c2ccccc2)c1 + hydrogen atom ([H]) | 103.8
C-H: c1ccc(-c2cccc(C[C]3CO3)c2)cc1 + hydrogen atom ([H]) | 103.3
C-C: [c]1cccc(-c2ccccc2)c1 + [CH2]C1CO1 | 101.0
C-H: [CH](c1cccc(-c2ccccc2)c1)C1CO1 + hydrogen atom ([H]) | 87.7
C-C: [CH2]c1cccc(-c2ccccc2)c1 + [CH]1CO1 | 84.5

C#CCC(=O)Nc1cccc(-c2ccccc2)c1

C-H: [C]#CCC(=O)Nc1cccc(-c2ccccc2)c1 + hydrogen atom ([H]) | 133.6
C-C: [C]#C + [CH2]C(=O)Nc1cccc(-c2ccccc2)c1 | 121.8
C-C: C#CCC(=O)Nc1c[c]ccc1 + phenyl radical ([c]1ccccc1) | 118.1
C-H: C#CCC(=O)Nc1[c]ccc(-c2ccccc2)c1 + hydrogen atom ([H]) | 113.5
C-N: C#CCC([NH])=O + [c]1cccc(-c2ccccc2)c1 | 113.2
C-H: C#CCC(=O)Nc1cc[c]c(-c2ccccc2)c1 + hydrogen atom ([H]) | 113.2
C-H: C#CCC(=O)Nc1cccc(-c2cc[c]cc2)c1 + hydrogen atom ([H]) | 112.9
C-H: C#CCC(=O)Nc1[c]c(-c2ccccc2)ccc1 + hydrogen atom ([H]) | 112.8
C-H: C#CCC(=O)Nc1c[c]cc(-c2ccccc2)c1 + hydrogen atom ([H]) | 112.8
C-H: C#CCC(=O)Nc1cccc(-c2[c]cccc2)c1 + hydrogen atom ([H]) | 112.7
C-H: C#CCC(=O)Nc1cccc(-c2c[c]ccc2)c1 + hydrogen atom ([H]) | 112.6
N-H: C#CCC(=O)[N]c1cccc(-c2ccccc2)c1 + hydrogen atom ([H]) | 99.3
C-N: C#CC[C]=O + [NH]c1cccc(-c2ccccc2)c1 | 87.0
C-H: C#C[CH]C(=O)Nc1cccc(-c2ccccc2)c1 + hydrogen atom ([H]) | 86.4
C-C: C#C[CH2] + O=[C]Nc1cccc(-c2ccccc2)c1 | 77.1

C#CCC(=O)Nc1cccc(C#C)c1

C-C: C#CCC(=O)Nc1c[c]ccc1 + [C]#C | 139.6
C-H: [C]#CCC(=O)Nc1cccc(C#C)c1 + hydrogen atom ([H]) | 133.7
C-H: [C]#Cc1cccc(NC(=O)CC#C)c1 + hydrogen atom ([H]) | 130.8
C-C: [C]#C + C#Cc1cccc(NC([CH2])=O)c1 | 121.8
C-H: C#CCC(=O)Nc1cc[c]c(C#C)c1 + hydrogen atom ([H]) | 114.7
C-H: C#CCC(=O)Nc1[c]c(C#C)ccc1 + hydrogen atom ([H]) | 114.5
C-H: C#CCC(=O)Nc1[c]ccc(C#C)c1 + hydrogen atom ([H]) | 113.8
C-N: C#CCC([NH])=O + C#Cc1c[c]ccc1 | 113.1
C-H: C#CCC(=O)Nc1c[c]cc(C#C)c1 + hydrogen atom ([H]) | 112.9
N-H: C#CCC(=O)[N]c1cccc(C#C)c1 + hydrogen atom ([H]) | 99.3
C-N: C#CC[C]=O + C#Cc1cccc([NH])c1 | 87.1
C-H: C#C[CH]C(=O)Nc1cccc(C#C)c1 + hydrogen atom ([H]) | 86.4
C-C: C#C[CH2] + C#Cc1cccc(N[C]=O)c1 | 77.3

C#CCC(=O)Nc1cccc(C(C)=O)c1

C-H: [C]#CCC(=O)Nc1cccc(C(C)=O)c1 + hydrogen atom ([H]) | 133.8
C-C: [C]#C + [CH2]C(=O)Nc1cccc(C(C)=O)c1 | 121.8
C-N: C#CCC([NH])=O + CC(=O)c1c[c]ccc1 | 113.6
C-H: C#CCC(=O)Nc1[c]ccc(C(C)=O)c1 + hydrogen atom ([H]) | 113.5
C-H: C#CCC(=O)Nc1c[c]cc(C(C)=O)c1 + hydrogen atom ([H]) | 112.9
C-H: C#CCC(=O)Nc1cc[c]c(C(C)=O)c1 + hydrogen atom ([H]) | 112.7
C-H: C#CCC(=O)Nc1[c]c(C(C)=O)ccc1 + hydrogen atom ([H]) | 112.4
N-H: C#CCC(=O)[N]c1cccc(C(C)=O)c1 + hydrogen atom ([H]) | 99.2
C-C: C#CCC(=O)Nc1c[c]ccc1 + acetyl radical (C[C]=O) | 98.3
C-H: C#CCC(=O)Nc1cccc(C([CH2])=O)c1 + hydrogen atom ([H]) | 96.6
C-N: C#CC[C]=O + CC(=O)c1cccc([NH])c1 | 87.4
C-H: C#C[CH]C(=O)Nc1cccc(C(C)=O)c1 + hydrogen atom ([H]) | 86.3
C-C: C#CCC(=O)Nc1cccc([C]=O)c1 + methyl radical ([CH3]) | 85.5
C-C: C#C[CH2] + CC(=O)c1cccc(N[C]=O)c1 | 77.4